Interaction energies of CS[C@@H](C)N=O and S, S···S, computed (isolated molecules, molecules kept rigid in the shapes that they have in contact, zero with the same shapes far apart, ±0.1 kcal/mol):

distance (Å)	interaction energy (kcal/mol)
3.68	-2.3
3.88	-3.3
4.08	-3.5
4.28	-3.3
4.48	-3.0
4.78	-2.4
5.08	-1.8
5.58	-1.2
6.08	-0.8
7.08	-0.3
8.08	-0.2
10.08	-0.1